Electron affinities of radicals, computed (isolated molecules, 298.15 K, from a machine-learned potential, ±0.5 kcal/mol)

| radical | anion | electron affinity (kcal/mol) |
| --- | --- | --- |
| COC[N]C(=O)CCl | COC[N-]C(=O)CCl | 74.2 |
| COCNC(=O)[CH]Cl | COCNC(=O)[CH-]Cl | 44.7 |
| [CH2]C(=O)C(C)CCS | [CH2-]C(=O)C(C)CCS | 48.9 |
| C[C](CCS)C(C)=O | CC(=O)[C-](C)CCS | 37.4 |
| CC(=O)C(C)CC[S] | CC(=O)C(C)CC[S-] | 54.5 |
| [C]#CC=CCC#CC | [C-]#CC=CCC#CC | 71.9 |
| [C]#CCC(O)C=CC=O | [C-]#CCC(O)C=CC=O | 83.3 |
| C#CCC([O])C=CC=O | C#CCC([O-])C=CC=O | 66.7 |
| O=[N+]([O-])C1=NC=C[N]1 | O=[N+]([O-])c1ncc[n-]1 | 86.6 |